A relaxed molecule, calculated positions (Å). Atoms in the order of the SMILES, hydrogens last

# C=C(/C=C/c1ccncc1)CC

atom  x (Å)   y (Å)   z (Å)
C1    0.146   2.304   2.107
C2    0.291   1.065   1.611
C3    -0.110  0.810   0.230
C4    -0.020  -0.377  -0.394
C5    -0.428  -0.647  -1.773
C6    -0.792  0.346   -2.688
C7    -1.173  -0.019  -3.969
N8    -1.218  -1.282  -4.411
C9    -0.863  -2.226  -3.538
C10   -0.465  -1.964  -2.234
C11   0.852   -0.080  2.411
C12   1.237   0.252   3.843
H13   -0.263  3.096   1.495
H14   0.424   2.555   3.120
H15   -0.516  1.662   -0.303
H16   0.367   -1.232  0.147
H17   -0.773  1.393   -2.420
H18   -1.456  0.741   -4.686
H19   -0.898  -3.245  -3.901
H20   -0.191  -2.778  -1.577
H21   0.116   -0.889  2.411
H22   1.724   -0.474  1.882
H23   1.616   -0.637  4.345
H24   2.015   1.013   3.880
H25   0.381   0.614   4.412